# Electron affinities of radicals (calculated, isolated molecules, 298.15 K, machine-learned potential, ±0.03 eV)

| radical | anion | electron affinity (eV) |
| --- | --- | --- |
| [CH2]S(=O)(=O)C(O)(O)Cc1ccc([N+](=O)[O-])cc1 | [CH2-]S(=O)(=O)C(O)(O)Cc1ccc([N+](=O)[O-])cc1 | 3.250 |